# Bond lengths and angles of FC(F)(F)OC[C@H]1CC[C@@H]2S[C@H]12 (calculated, gas phase, atoms numbered as in the SMILES, hydrogens last)

bond	length (Å)
F1-C2	1.320
C2-F3	1.339
C2-F4	1.340
C2-O5	1.336
O5-C6	1.440
C6-C7	1.515
C7-C8	1.539
C8-C9	1.537
C9-C10	1.513
C10-S11	1.818
S11-C12	1.814
C12-C7	1.518
C12-C10	1.485
C6-H13	1.089
C6-H14	1.091
C7-H15	1.090
C8-H16	1.090
C8-H17	1.086
C9-H18	1.093
C9-H19	1.088
C10-H20	1.081
C12-H21	1.080

angle	value (degrees)
F1-C2-F3	108.3
F1-C2-F4	108.2
F1-C2-O5	108.5
F3-C2-F4	106.4
F3-C2-O5	112.6
F4-C2-O5	112.6
C2-O5-C6	115.1
O5-C6-C7	107.6
C6-C7-C8	110.0
C6-C7-C12	110.0
C8-C7-C12	104.1
C7-C8-C9	105.3
C8-C9-C10	104.4
C9-C10-S11	115.9